Calculated conformers (isolated molecules, atoms numbered as in the SMILES, hydrogens last, ±0.004 eV)

**CC(=O)/C=C\[C@H](O)CC#N**

{"conformer": "1", "shape": "C1-C2-C4-C5 -162°; C4-C5-C6-O7 -69°; C5-C6-O7-H17 70°; C5-C6-C8-C9 -58°; hydrogen bond O7-H···O3 1.93 Å", "delta_e_ev": 0.000}
{"conformer": "2", "shape": "C1-C2-C4-C5 178°; C4-C5-C6-O7 45°; C5-C6-O7-H17 -58°; C5-C6-C8-C9 -57°; hydrogen bond O7-H···O3 1.79 Å", "delta_e_ev": 0.031}
{"conformer": "3", "shape": "C1-C2-C4-C5 -161°; C4-C5-C6-O7 -74°; C5-C6-O7-H17 69°; C5-C6-C8-C9 57°; hydrogen bond O7-H···O3 1.99 Å", "delta_e_ev": 0.045}
{"conformer": "4", "shape": "C1-C2-C4-C5 166°; C4-C5-C6-O7 -152°; C5-C6-O7-H17 -65°; C5-C6-C8-C9 62°", "delta_e_ev": 0.052}
{"conformer": "5", "shape": "C1-C2-C4-C5 -162°; C4-C5-C6-O7 -73°; C5-C6-O7-H17 73°; C5-C6-C8-C9 -173°; hydrogen bond O7-H···O3 1.98 Å", "delta_e_ev": 0.070}

**C=C[C@H](O/C=C\S(C)(=O)=O)c1ccc(F)cc1**

{"conformer": "1", "shape": "C1-C2-C3-O4 -121°; C2-C3-O4-C5 172°; C3-O4-C5-C6 159°; C5-C6-S7-C8 65°; C2-C3-C11-C12 -91°", "delta_e_ev": 0.000}
{"conformer": "2", "shape": "C1-C2-C3-O4 11°; C2-C3-O4-C5 75°; C3-O4-C5-C6 -161°; C5-C6-S7-C8 -64°; C2-C3-C11-C12 -120°", "delta_e_ev": 0.008}
{"conformer": "3", "shape": "C1-C2-C3-O4 12°; C2-C3-O4-C5 178°; C3-O4-C5-C6 158°; C5-C6-S7-C8 68°; C2-C3-C11-C12 81°", "delta_e_ev": 0.018}